# Reaction enthalpies from bond strengths, computed (gas phase, 298.15 K, bond dissociation enthalpies in kJ/mol, from a machine-learned potential, ±2 kJ/mol)

C=C(C)COC=Cc1ccccc1 + hydrogen bromide (Br) → BrC=Cc1ccccc1 + C=C(C)CO; broken C-O in C=C(C)COC=Cc1ccccc1 420.3, Br-H in hydrogen bromide (Br) 364.7; formed C-Br in BrC=Cc1ccccc1 334.2, O-H in C=C(C)CO 440.5; ΔH 785.0 - 774.7 = 10.3 kJ/mol

C=C(C=O)COC=CBr + chloromethane (CCl) → C=C(C)COC=CBr + O=CCl; broken C-C in C=C(C=O)COC=CBr 403.5, C-Cl in chloromethane (CCl) 349.7; formed C-C in C=C(C)COC=CBr 423.3, C-Cl in O=CCl 347.1; ΔH 753.2 - 770.4 = -17.2 kJ/mol

C=C(CCO)COC=CC#N + hydrogen fluoride (F) → OCCF + C=CCOC=CC#N; broken C-C in C=C(CCO)COC=CC#N 427.9, F-H in hydrogen fluoride (F) 570.3; formed C-F in OCCF 475.9, C-H in C=CCOC=CC#N 458.3; ΔH 998.2 - 934.2 = 64.0 kJ/mol

C=C(CCO)COC=Cc1ccc(F)cc1 + hydrogen chloride (Cl) → C=C(CCl)CCO + OC=Cc1ccc(F)cc1; broken C-O in C=C(CCO)COC=Cc1ccc(F)cc1 182.8, Cl-H in hydrogen chloride (Cl) 431.1; formed C-Cl in C=C(CCl)CCO 295.0, O-H in OC=Cc1ccc(F)cc1 320.9; ΔH 613.9 - 615.9 = -2.0 kJ/mol